# Conformers (calculated, isolated molecules, atoms numbered as in the SMILES, hydrogens last, ±0.4 kJ/mol)

## O=C(OCNc1ccc2[nH]nnc2c1)[C@@H]1OCCc2nccnc21

conformer: shape | relative energy (kJ/mol)
- 1: O1-C2-O3-C4 8°; C2-O3-C4-N5 62°; O3-C4-N5-C6 57°; C4-N5-C6-C7 -171°; O1-C2-C15-O16 9° | 0.0
- 2: O1-C2-O3-C4 7°; C2-O3-C4-N5 64°; O3-C4-N5-C6 54°; C4-N5-C6-C7 54°; O1-C2-C15-O16 31° | 5.0
- 3: O1-C2-O3-C4 4°; C2-O3-C4-N5 67°; O3-C4-N5-C6 57°; C4-N5-C6-C7 63°; O1-C2-C15-O16 62° | 5.3
- 4: O1-C2-O3-C4 3°; C2-O3-C4-N5 67°; O3-C4-N5-C6 57°; C4-N5-C6-C7 59°; O1-C2-C15-O16 57° | 9.4
- 5: O1-C2-O3-C4 -8°; C2-O3-C4-N5 -61°; O3-C4-N5-C6 -50°; C4-N5-C6-C7 -30°; O1-C2-C15-O16 108° | 12.9

## O=[N+]([O-])/C(=C/[C@@H]1CNC[C@@H]2CCC[C@H]21)n1ncnn1

- 1: O1-N2-C4-C5 -5°; C4-C5-C6-C7 -125°; N2-C4-N15-N16 -81°; C5 on C6 equatorial; C11 on C10 equatorial; C13 on C14 equatorial | 0.0
- 2: O1-N2-C4-C5 -168°; C4-C5-C6-C7 -109°; N2-C4-N15-N16 72°; C5 on C6 equatorial; C11 on C10 equatorial; C13 on C14 equatorial | 0.4
- 3: O1-N2-C4-C5 -6°; C4-C5-C6-C7 -119°; N2-C4-N15-N16 -78°; C5 on C6 equatorial; C11 on C10 equatorial; C13 on C14 equatorial | 0.6
- 4: O1-N2-C4-C5 9°; C4-C5-C6-C7 -119°; N2-C4-N15-N16 77°; C5 on C6 equatorial; C11 on C10 equatorial; C13 on C14 equatorial | 0.7
- 5: O1-N2-C4-C5 -170°; C4-C5-C6-C7 38°; N2-C4-N15-N16 76°; C5 on C6 equatorial; C11 on C10 equatorial; C13 on C14 equatorial | 10.7

## O=[N+]([O-])/C(=C/[C@@H]1CNC[C@H]2CCC[C@@H]21)n1ncnn1

- 1: O1-N2-C4-C5 -175°; C4-C5-C6-C7 -135°; N2-C4-N15-N16 80°; C5 on C6 axial; C11 on C10 equatorial; C13 on C14 equatorial | 0.0
- 2: O1-N2-C4-C5 -10°; C4-C5-C6-C7 21°; N2-C4-N15-N16 -74°; C5 on C6 axial; C11 on C10 equatorial; C13 on C14 equatorial | 3.3
- 3: O1-N2-C4-C5 174°; C4-C5-C6-C7 23°; N2-C4-N15-N16 95°; C5 on C6 axial; C11 on C10 equatorial; C13 on C14 equatorial | 5.8
- 4: O1-N2-C4-C5 -170°; C4-C5-C6-C7 -105°; N2-C4-N15-N16 73° | 20.8
- 5: O1-N2-C4-C5 173°; C4-C5-C6-C7 -125°; N2-C4-N15-N16 -77° | 20.9

## CP(C)N(N)[C@@H]1CCCNCC1

- 1: C1-P2-N4-N5 -57°; P2-N4-N5-H19 142°; P2-N4-C6-C7 -140° | 0.0
- 2: C1-P2-N4-N5 -41°; P2-N4-N5-H19 -76°; P2-N4-C6-C7 -79° | 1.6
- 3: C1-P2-N4-N5 44°; P2-N4-N5-H19 -43°; P2-N4-C6-C7 -144° | 2.1
- 4: C1-P2-N4-N5 151°; P2-N4-N5-H19 49°; P2-N4-C6-C7 -94° | 7.8
- 5: C1-P2-N4-N5 -39°; P2-N4-N5-H19 42°; P2-N4-C6-C7 56° | 8.2

## O=[N+]([O-])CC(O)O

- 1: O1-N2-C4-C5 -128°; N2-C4-C5-O6 56°; C4-C5-O6-H11 -173°; C4-C5-O7-H12 48°; hydrogen bond O7-H···O3 2.01 Å | 0.0
- 2: O1-N2-C4-C5 111°; N2-C4-C5-O6 -55°; C4-C5-O6-H11 -56°; C4-C5-O7-H12 -177° | 7.4
- 3: O1-N2-C4-C5 129°; N2-C4-C5-O6 175°; C4-C5-O6-H11 70°; C4-C5-O7-H12 167° | 7.9
- 4: O1-N2-C4-C5 -167°; N2-C4-C5-O6 173°; C4-C5-O6-H11 168°; C4-C5-O7-H12 71°; hydrogen bond O7-H···O3 2.17 Å | 8.2
- 5: O1-N2-C4-C5 90°; N2-C4-C5-O6 -61°; C4-C5-O6-H11 -167°; C4-C5-O7-H12 169° | 32.8

## CN(/C=C\Oc1ccccc1)CS(C)(=O)=O

- 1: C1-N2-C3-C4 -173°; C3-C4-O5-C6 149°; C4-O5-C6-C7 161°; C1-N2-C12-S13 71°; N2-C12-S13-C14 71° | 0.0
- 2: C1-N2-C3-C4 175°; C3-C4-O5-C6 141°; C4-O5-C6-C7 -18°; C1-N2-C12-S13 -71°; N2-C12-S13-C14 -63° | 2.7
- 3: C1-N2-C3-C4 -158°; C3-C4-O5-C6 135°; C4-O5-C6-C7 153°; C1-N2-C12-S13 66°; N2-C12-S13-C14 145° | 3.5
- 4: C1-N2-C3-C4 6°; C3-C4-O5-C6 133°; C4-O5-C6-C7 -15°; C1-N2-C12-S13 -71°; N2-C12-S13-C14 -58° | 7.7
- 5: C1-N2-C3-C4 -26°; C3-C4-O5-C6 136°; C4-O5-C6-C7 -20°; C1-N2-C12-S13 88°; N2-C12-S13-C14 58° | 10.7